**Heats of reaction, computed (isolated molecules, 298.15 K, ±4 kJ/mol)**

reaction	reaction enthalpy (kJ/mol)	ΔG (kJ/mol)
C=Cc1ccc2ccc(C(=O)O)cc2n1 + Cl = O=C(O)c1ccc2ccc(CCCl)nc2c1	-56.1	-10.4
C=Cc1ccc2ccc(C(=O)OC)cc2n1 + Br = COC(=O)c1ccc2ccc(C(C)Br)nc2c1	-69.5	-23.0
C=Cc1ccc2ccc(C(=O)OC)nc2c1 + O[N+](=O)[O-] = C=Cc1ccc2ccc(C(=O)OC)nc2c1[N+](=O)[O-] + O	-97.6	-92.7
C=Cc1ccc2ccc(C(C)(C)C)cc2n1 + ClCl = C=Cc1ccc2ccc(C(C)(C)CCl)cc2n1 + Cl	-118.1	-114.7
C=Cc1ccc2ccc(C(C)(C)C)nc2c1 + O[N+](=O)[O-] = C=Cc1cc([N+](=O)[O-])c2ccc(C(C)(C)C)nc2c1 + O	-113.9	-107.1
C=Cc1ccc2ccc(C(C)=O)nc2c1 + CN = C=Cc1ccc2ccc(C(C)=NC)nc2c1 + O	-6.8	-2.1
C=Cc1ccc2ccc(C(C)C)nc2c1 + [H][H] = CCc1ccc2ccc(C(C)C)nc2c1	-117.1	-81.4
C=Cc1ccc2ccc(C(F)(F)F)cc2n1 + Cl = FC(F)(F)c1ccc2ccc(CCCl)nc2c1	-56.1	-10.2